Calculated geometry (gas phase, Å, at the energy minimum)

19
C7H8O3S
H -0.24 3.90 -1.52
C 0.51 -4.15 0.47
C 0.67 3.89 -0.91
H -0.32 -4.57 -0.09
C -0.78 1.66 0.05
H 1.45 -4.58 0.15
H 0.43 4.18 0.11
H 1.40 4.57 -1.33
H 0.35 -4.31 1.53
S 1.16 0.03 -0.47
C -0.47 -2.03 0.52
O 1.27 2.60 -0.94
O 0.62 -2.75 0.20
H -1.37 2.56 0.15
C 0.49 1.61 -0.46
O -1.47 -2.51 1.00
H -2.19 0.15 0.87
C -0.29 -0.61 0.22
C -1.22 0.37 0.44

Structure: COC(=O)c1ccc(OC)s1